# Geometry of CP(C)[C@H]1CCN[C@]2(CCN)CCO[C@H]12, C11H23N2OP (computed, gas phase, Å, at the energy minimum)

Rotational constants (GHz): 0.783, 0.403, 0.358

38
CP(C)[C@H]1CCN[C@]2(CCN)CCO[C@H]12 C11H23N2OP
H -1.64 -0.35 2.05
H -0.32 -3.24 1.29
C -1.67 0.48 -0.50
N -3.76 0.09 0.75
C -2.80 1.10 0.30
O 0.76 -2.30 -0.19
H -0.97 1.28 -0.74
C -0.41 -3.00 0.23
H 0.22 0.63 3.07
P 1.70 1.58 -0.88
H 2.35 0.82 1.81
H -0.49 -3.93 -0.34
C 1.59 0.10 1.50
H 2.56 0.19 -2.71
H -3.26 1.89 -0.31
H -1.94 -2.14 -1.04
H 3.61 2.21 0.51
C 3.46 1.95 -0.54
N -0.74 -0.51 1.63
H 1.84 -0.86 1.96
H -4.17 -0.39 -0.04
C -1.58 -2.06 -0.01
H -2.39 1.58 1.19
C 1.88 1.03 -2.62
C 0.22 0.53 1.98
H 2.27 1.87 -3.20
H 2.51 -0.61 -0.33
H -2.41 -2.22 0.67
C 1.60 -0.07 -0.02
H 3.76 2.81 -1.13
H -0.03 1.51 1.56
H 4.11 1.11 -0.79
H 0.29 -0.84 -1.56
C 0.43 -0.94 -0.48
H -4.53 0.53 1.23
H 0.92 0.76 -3.04
H -2.06 0.11 -1.46
C -0.93 -0.68 0.19